Conformers (computed, isolated molecules, atoms numbered as in the SMILES, hydrogens last, machine-learned potential, ±0.1 kcal/mol)

C1CCC(C[C@H]2CC[C@]34CCC[C@H]3CN[C@@H]4C2)CC1

conformer	shape	ΔE (kcal/mol)
1	C3-C4-C5-C6 -180°; C4-C5-C6-C7 54°	0.00
2	C3-C4-C5-C6 57°; C4-C5-C6-C7 63°	2.01
3	C3-C4-C5-C6 -85°; C4-C5-C6-C7 68°	2.02
4	C3-C4-C5-C6 -170°; C4-C5-C6-C7 61°	2.19
5	C3-C4-C5-C6 -71°; C4-C5-C6-C7 78°	2.22

C1CCC(C[C@H]2CC[C@@]34CCC[C@H]3CN[C@H]4C2)CC1

conformer	shape	ΔE (kcal/mol)
1	C3-C4-C5-C6 -177°; C4-C5-C6-C7 56°	0.00
2	C3-C4-C5-C6 -176°; C4-C5-C6-C7 57°	0.04
3	C3-C4-C5-C6 58°; C4-C5-C6-C7 59°	0.67
4	C3-C4-C5-C6 -130°; C4-C5-C6-C7 173°	1.83
5	C3-C4-C5-C6 -83°; C4-C5-C6-C7 69°	2.16

C[C@H](N)C#Cc1nncs1

conformer	shape	ΔE (kcal/mol)
1	C1-C2-N3-H15 -64°	0.00
2	C1-C2-N3-H15 63°	1.23

CS[C@H](OC#N)c1c(C)cccc1[N+](=O)[O-]

conformer	shape	ΔE (kcal/mol)
1	C1-S2-C3-O4 -75°; S2-C3-O4-C5 174°; S2-C3-C7-C8 75°; C12-C13-N14-O15 -146°	0.00
2	C1-S2-C3-O4 -69°; S2-C3-O4-C5 177°; S2-C3-C7-C8 78°; C12-C13-N14-O15 -42°	0.91
3	C1-S2-C3-O4 -78°; S2-C3-O4-C5 156°; S2-C3-C7-C8 -96°; C12-C13-N14-O15 -51°	2.12
4	C1-S2-C3-O4 82°; S2-C3-O4-C5 58°; S2-C3-C7-C8 -78°; C12-C13-N14-O15 -62°	2.71
5	C1-S2-C3-O4 -62°; S2-C3-O4-C5 172°; S2-C3-C7-C8 -125°; C12-C13-N14-O15 -119°	3.41

C[C@H](c1cccc2ccccc12)[C@H]1CC[C@H]2C[C@@H]2N1

conformer	shape	ΔE (kcal/mol)
1	C1-C2-C3-C4 -58°; C1-C2-C13-C14 178°	0.00
2	C1-C2-C3-C4 -45°; C1-C2-C13-C14 64°	0.16
3	C1-C2-C3-C4 -24°; C1-C2-C13-C14 -59°	0.68
4	C1-C2-C3-C4 -102°; C1-C2-C13-C14 -79°	0.70
5	C1-C2-C3-C4 113°; C1-C2-C13-C14 176°	0.95

C[C@H](c1cccc2ccccc12)[C@@H]1CC[C@H]2C[C@H]2N1

conformer	shape	ΔE (kcal/mol)
1	C1-C2-C3-C4 -51°; C1-C2-C13-C14 -60°	0.00
2	C1-C2-C3-C4 -48°; C1-C2-C13-C14 -60°	0.00
3	C1-C2-C3-C4 -56°; C1-C2-C13-C14 -59°	0.12
4	C1-C2-C3-C4 -42°; C1-C2-C13-C14 -169°	1.37
5	C1-C2-C3-C4 -53°; C1-C2-C13-C14 176°	1.45